Conformers, calculated (gas phase, atoms numbered as in the SMILES, hydrogens last, ±0.1 kcal/mol)

CC(=O)CN(C)C(=O)CC1CC1:

conformer	shape	ΔE (kcal/mol)
1	C1-C2-C4-N5 167°; C2-C4-N5-C6 83°; C4-N5-C7-O8 -10°; N5-C7-C9-C10 172°; C7-C9-C10-C11 -159°	0.00
2	C1-C2-C4-N5 -162°; C2-C4-N5-C6 -86°; C4-N5-C7-O8 8°; N5-C7-C9-C10 -75°; C7-C9-C10-C11 -74°	0.26
3	C1-C2-C4-N5 39°; C2-C4-N5-C6 76°; C4-N5-C7-O8 -3°; N5-C7-C9-C10 -79°; C7-C9-C10-C11 -141°	0.40
4	C1-C2-C4-N5 -35°; C2-C4-N5-C6 -80°; C4-N5-C7-O8 -3°; N5-C7-C9-C10 -171°; C7-C9-C10-C11 158°	1.01
5	C1-C2-C4-N5 -38°; C2-C4-N5-C6 -79°; C4-N5-C7-O8 0°; N5-C7-C9-C10 178°; C7-C9-C10-C11 -90°	1.04

NC[C@H](N)C(=O)NCC1CC1:

conformer	shape	ΔE (kcal/mol)
1	H12-N1-C2-C3 -164°; N1-C2-C3-N4 60°; C2-C3-N4-H17 79°; C2-C3-C5-O6 -36°; C3-C5-N7-C8 178°; hydrogen bond N7-H···N4 2.13 Å	0.00
2	H12-N1-C2-C3 69°; N1-C2-C3-N4 -169°; C2-C3-N4-H17 92°; C2-C3-C5-O6 141°; C3-C5-N7-C8 179°; hydrogen bond N4-H···O6 2.10 Å; hydrogen bond N7-H···N1 2.00 Å	2.18
3	H12-N1-C2-C3 -174°; N1-C2-C3-N4 -164°; C2-C3-N4-H17 -54°; C2-C3-C5-O6 144°; C3-C5-N7-C8 -176°; hydrogen bond N7-H···N1 2.01 Å	2.55
4	H12-N1-C2-C3 -170°; N1-C2-C3-N4 -166°; C2-C3-N4-H17 45°; C2-C3-C5-O6 -72°; C3-C5-N7-C8 -172°; hydrogen bond N1-H···O6 2.21 Å	2.82
5	H12-N1-C2-C3 65°; N1-C2-C3-N4 -167°; C2-C3-N4-H17 71°; C2-C3-C5-O6 -37°; C3-C5-N7-C8 177°; hydrogen bond N1-H···O6 2.18 Å	3.20

C[C@H](CCC(=O)O)C(N)=O:

conformer	shape	ΔE (kcal/mol)
1	C1-C2-C3-C4 178°; C2-C3-C4-C5 -60°; C3-C4-C5-O6 90°; C4-C5-O7-H19 177°; C1-C2-C8-N9 -137°; hydrogen bond N9-H···O6 2.15 Å	0.00
2	C1-C2-C3-C4 177°; C2-C3-C4-C5 -60°; C3-C4-C5-O6 -92°; C4-C5-O7-H19 -4°; C1-C2-C8-N9 22°; hydrogen bond O7-H···O10 1.76 Å	1.32
3	C1-C2-C3-C4 175°; C2-C3-C4-C5 -64°; C3-C4-C5-O6 -75°; C4-C5-O7-H19 -179°; C1-C2-C8-N9 -133°	1.88
4	C1-C2-C3-C4 178°; C2-C3-C4-C5 -176°; C3-C4-C5-O6 3°; C4-C5-O7-H19 180°; C1-C2-C8-N9 -94°	2.57